**Computed vibrations (isolated molecules, harmonic)**

NC(=O)c1nccc(B(O)O)n1, C5H6BN3O3:

Harmonic vibrations (cm^-1): 45, 67, 106, 132, 157, 229, 282, 300, 371, 409, 441, 443, 511, 549, 575, 626, 635, 682, 709, 720, 771, 839, 860, 886, 1012, 1015, 1024, 1069, 1096, 1122, 1190, 1215, 1239, 1356, 1390, 1446, 1473, 1488, 1587, 1602, 1632, 1785, 3182, 3217, 3604, 3747, 3750, 3860
Zero-point energy: 337.6 kJ/mol
Entropy at 298.15 K (vibrations below 60 cm^-1 counted as 60): 430.5 J/(mol K)
Rotational constants (GHz): 1.826, 0.607, 0.456

C=C[C@H](N/C=C\S)Oc1ccccc1, C11H13NOS:

Harmonic vibrations (cm^-1): 28, 36, 49, 78, 95, 129, 138, 161, 207, 264, 299, 364, 380, 419, 420, 454, 518, 568, 606, 620, 649, 685, 704, 720, 732, 766, 794, 835, 854, 903, 932, 948, 964, 967, 979, 998, 1002, 1016, 1018, 1047, 1103, 1128, 1137, 1171, 1194, 1213, 1266, 1277, 1312, 1326, 1347, 1359, 1376, 1390, 1447, 1484, 1491, 1531, 1635, 1650, 1685, 1699, 2666, 3018, 3157, 3173, 3176, 3184, 3191, 3204, 3211, 3217, 3219, 3253, 3550
Zero-point energy: 566.9 kJ/mol
Entropy at 298.15 K (vibrations below 60 cm^-1 counted as 60): 500.3 J/(mol K)
Rotational constants (GHz): 1.159, 0.290, 0.254